# Bond strengths (calculated, gas phase, 298.15 K, some bonds left out, from a machine-learned potential, ±0.02 eV)

## CC(=O)NC[SiH2]CO

bond: radicals formed | bond dissociation enthalpy (eV)
N-H: CC(=O)[N]C[SiH2]CO + [H] | 4.473
C-H: [CH2]C(=O)NC[SiH2]CO + [H] | 4.324
O-H: CC(=O)NC[SiH2]C[O] + [H] | 4.297
C-N: C[C]=O + [NH]C[SiH2]CO | 4.154
C-N: CC([NH])=O + [CH2][SiH2]CO | 4.133
Si-H: CC(=O)NC[SiH]CO + [H] | 4.013
C-O: [CH2][SiH2]CNC(C)=O + [OH] | 3.949
C-C: [CH3] + O=[C]NC[SiH2]CO | 3.924
C-H: CC(=O)N[CH][SiH2]CO + [H] | 3.898
C-H: CC(=O)NC[SiH2][CH]O + [H] | 3.845
C-Si: CC(=O)NC[SiH2] + [CH2]O | 3.690
C-Si: [CH2]NC(C)=O + OC[SiH2] | 3.650

## NC(O)(CCCl)OC(F)(F)F

C-F: NC(O)(CCCl)O[C](F)F + [F] | 5.477
O-H: NC([O])(CCCl)OC(F)(F)F + [H] | 4.649
N-H: [NH]C(O)(CCCl)OC(F)(F)F + [H] | 4.542
C-O: NC([O])(O)CCCl + F[C](F)F | 4.395
C-O: N[C](O)CCCl + [O]C(F)(F)F | 4.325
C-H: NC(O)([CH]CCl)OC(F)(F)F + [H] | 4.295
C-O: N[C](CCCl)OC(F)(F)F + [OH] | 4.253
C-H: NC(O)(C[CH]Cl)OC(F)(F)F + [H] | 4.221
C-N: [NH2] + O[C](CCCl)OC(F)(F)F | 3.960
C-C: [CH2]C(N)(O)OC(F)(F)F + [CH2]Cl | 3.903
C-C: N[C](O)OC(F)(F)F + [CH2]CCl | 3.736
C-Cl: [CH2]CC(N)(O)OC(F)(F)F + [Cl] | 3.623

## CCOc1cccc(S(=O)(=O)C2CCCSC2)c1

C-H: CCOc1cc[c]c(S(=O)(=O)C2CCCSC2)c1 + [H] | 5.003
C-H: CCOc1[c]c(S(=O)(=O)C2CCCSC2)ccc1 + [H] | 4.949
C-H: CCOc1[c]ccc(S(=O)(=O)C2CCCSC2)c1 + [H] | 4.917
C-H: CCOc1c[c]cc(S(=O)(=O)C2CCCSC2)c1 + [H] | 4.901
C-O: CC[O] + O=S(=O)(c1c[c]ccc1)C1CCCSC1 | 4.478
C-H: [CH2]COc1cccc(S(=O)(=O)C2CCCSC2)c1 + [H] | 4.467
C-H: CCOc1cccc(S(=O)(=O)C2C[CH]CSC2)c1 + [H] | 4.272
C-H: C[CH]Oc1cccc(S(=O)(=O)C2CCCSC2)c1 + [H] | 4.202
C-H: CCOc1cccc(S(=O)(=O)[C]2CCCSC2)c1 + [H] | 4.113
C-H: CCOc1cccc(S(=O)(=O)C2CC[CH]SC2)c1 + [H] | 4.093
C-H: CCOc1cccc(S(=O)(=O)C2[CH]SCCC2)c1 + [H] | 4.050
C-C: [CH3] + [CH2]Oc1cccc(S(=O)(=O)C2CCCSC2)c1 | 3.891
C-S: CCOc1c[c]ccc1 + O=[S](=O)C1CCCSC1 | 3.594
C-S: CCOc1cccc([S](=O)=O)c1 + [CH]1CCCSC1 | 3.080
C-O: [CH2]C + [O]c1cccc(S(=O)(=O)C2CCCSC2)c1 | 3.052

## BrC1CCCC(c2ccccc2)N1

C-H: BrC1CCCC(c2[c]cccc2)N1 + [H] | 4.898
C-H: BrC1CCCC(c2cc[c]cc2)N1 + [H] | 4.896
C-H: BrC1CCCC(c2c[c]ccc2)N1 + [H] | 4.879
C-H: BrC1CC[CH]C(c2ccccc2)N1 + [H] | 4.366
N-H: BrC1CCCC(c2ccccc2)[N]1 + [H] | 4.361
C-H: BrC1C[CH]CC(c2ccccc2)N1 + [H] | 4.327
C-C: BrC1CCC[CH]N1 + [c]1ccccc1 | 4.248
C-H: Br[C]1CCCC(c2ccccc2)N1 + [H] | 4.192
C-H: BrC1CCC[C](c2ccccc2)N1 + [H] | 3.646
C-Br: [Br] + [CH]1CCCC(c2ccccc2)N1 | 3.056

## CCC(=O)C(=O)O

C-O: CCC(=O)[C]=O + [OH] | 4.681
C-H: [CH2]CC(=O)C(=O)O + [H] | 4.418
C-H: C[CH]C(=O)C(=O)O + [H] | 3.858
C-C: [CH2]C + O=[C]C(=O)O | 3.826
C-C: [CH3] + [CH2]C(=O)C(=O)O | 3.612
C-C: CC[C]=O + O=[C]O | 3.525

## CC(=O)C=CC1CC1Oc1ccccc1

C-H: CC(=O)C=CC1CC1Oc1cc[c]cc1 + [H] | 4.932
C-H: CC(=O)C=CC1CC1Oc1[c]cccc1 + [H] | 4.930
C-C: [CH]=CC(C)=O + [CH]1CC1Oc1ccccc1 | 4.890
C-H: CC(=O)C=CC1CC1Oc1c[c]ccc1 + [H] | 4.887
C-H: CC(=O)[C]=CC1CC1Oc1ccccc1 + [H] | 4.853
C-H: CC(=O)C=CC1[CH]C1Oc1ccccc1 + [H] | 4.780
C-H: CC(=O)C=[C]C1CC1Oc1ccccc1 + [H] | 4.692
C-H: CC(=O)C=CC1C[C]1Oc1ccccc1 + [H] | 4.468
C-C: C[C]=O + [CH]=CC1CC1Oc1ccccc1 | 4.244
C-H: [CH2]C(=O)C=CC1CC1Oc1ccccc1 + [H] | 4.211
C-H: CC(=O)C=C[C]1CC1Oc1ccccc1 + [H] | 4.156
C-C: [CH3] + O=[C]C=CC1CC1Oc1ccccc1 | 3.654
C-O: CC(=O)C=CC1[CH]C1 + [O]c1ccccc1 | 3.355